Conformers, computed (isolated molecules, atoms numbered as in the SMILES, hydrogens last, from a machine-learned potential, ±0.004 eV)

CS(=O)(=O)N1CCC(CO)CC1:

conformer: shape, relative energy (eV)
1: C1-S2-N5-C6 -71°; C7-C8-C9-O10 176°; C8-C9-O10-H23 178°; S2 on N5 equatorial; C9 on C8 equatorial, 0.000
2: C1-S2-N5-C6 70°; C7-C8-C9-O10 -175°; C8-C9-O10-H23 -75°; S2 on N5 equatorial; C9 on C8 equatorial, 0.021
3: C1-S2-N5-C6 -83°; C7-C8-C9-O10 -60°; C8-C9-O10-H23 -178°; S2 on N5 equatorial; C9 on C8 equatorial, 0.068
4: C1-S2-N5-C6 -84°; C7-C8-C9-O10 62°; C8-C9-O10-H23 178°; S2 on N5 equatorial; C9 on C8 equatorial, 0.083
5: C1-S2-N5-C6 84°; C7-C8-C9-O10 178°; C8-C9-O10-H23 -68°; S2 on N5 equatorial; C9 on C8 equatorial, 0.085

C=C[C@H](OC(=O)CCC(C)=O)c1ccccc1:

1: C1-C2-C3-O4 -117°; C2-C3-O4-C5 103°; C3-O4-C5-O6 -1°; O4-C5-C7-C8 -148°; C5-C7-C8-C9 63°, 0.000
2: C1-C2-C3-O4 126°; C2-C3-O4-C5 159°; C3-O4-C5-O6 -6°; O4-C5-C7-C8 13°; C5-C7-C8-C9 -69°, 0.019
3: C1-C2-C3-O4 2°; C2-C3-O4-C5 91°; C3-O4-C5-O6 0°; O4-C5-C7-C8 -172°; C5-C7-C8-C9 66°, 0.023
4: C1-C2-C3-O4 -2°; C2-C3-O4-C5 155°; C3-O4-C5-O6 -5°; O4-C5-C7-C8 -10°; C5-C7-C8-C9 -63°, 0.042
5: C1-C2-C3-O4 -5°; C2-C3-O4-C5 150°; C3-O4-C5-O6 -2°; O4-C5-C7-C8 18°; C5-C7-C8-C9 65°, 0.047

NC(=O)/C=C\[C@H]1C[C@H]1c1ccncc1:

1: H15-N1-C2-O3 -6°; N1-C2-C4-C5 -179°; C4-C5-C6-C7 150°; C7-C8-C9-C10 -23°, 0.000
2: H15-N1-C2-O3 -7°; N1-C2-C4-C5 -178°; C4-C5-C6-C7 147°; C7-C8-C9-C10 153°, 0.000
3: H15-N1-C2-O3 176°; N1-C2-C4-C5 180°; C4-C5-C6-C7 148°; C7-C8-C9-C10 167°, 0.002
4: H15-N1-C2-O3 -12°; N1-C2-C4-C5 37°; C4-C5-C6-C7 153°; C7-C8-C9-C10 -31°, 0.121

NC(=O)/C=C\[C@H]1C[C@@H]1c1ccncc1:

1: H15-N1-C2-O3 172°; N1-C2-C4-C5 179°; C4-C5-C6-C7 147°; C7-C8-C9-C10 -34°, 0.000
2: H15-N1-C2-O3 -171°; N1-C2-C4-C5 -170°; C4-C5-C6-C7 161°; C7-C8-C9-C10 -103°, 0.027
3: H15-N1-C2-O3 -161°; N1-C2-C4-C5 34°; C4-C5-C6-C7 166°; C7-C8-C9-C10 -31°, 0.076
4: H15-N1-C2-O3 -9°; N1-C2-C4-C5 -59°; C4-C5-C6-C7 -112°; C7-C8-C9-C10 -31°, 0.136